**Isomers, calculated (gas phase, 298.15 K, from a machine-learned potential, ±0.2 kcal/mol)**

C14H18ClNO

isomer: relative enthalpy (kcal/mol)
C=C[C@H](OC/C=C\c1ccc(Cl)cc1)N(C)C: 1.7
C=C[C@H](OC/C=C/c1ccc(Cl)cc1)N(C)C: 0.0

C5H6ClF3OS

FC(F)(F)O[C@H]1CS[C@@H](Cl)C1: 1.3
FC(F)(F)O[C@H]1CS[C@H](Cl)C1: 0.0